## Geometry of FC(F)CC#CC1CC1, C7H8F2, calculated (isolated molecules, Å, at the energy minimum)

17
C7H8F2
H -3.5653 -0.2032 -0.5254
C -1.6569 0.8895 -0.2206
H -2.2955 -1.1398 0.3910
H 2.0719 -2.0861 -0.6311
C 2.6992 -1.2048 -0.7531
H -3.2642 1.7332 1.0575
H 2.9643 0.7847 -0.0900
C 2.3178 -0.0585 0.1542
C -2.6798 -0.1783 0.0900
C -2.5010 0.9714 1.0303
H -1.9969 0.7844 1.9650
F 3.9875 -1.5596 -0.5025
H 2.5358 -0.3604 1.1787
F 2.6383 -0.8204 -2.0506
C -0.2599 0.5707 -0.0984
H -1.9057 1.5775 -1.0150
C 0.9103 0.2999 0.0198

Rotational constants (GHz): 5.020, 0.560, 0.541